Bonds broken and formed, calculated (isolated molecules, 298.15 K, bond dissociation enthalpies in kcal/mol, ±0.5 kcal/mol)

C#CCOC(=O)C(N)[N+](=O)[O-] + [H][H] (hydrogen) -> C#CCO (hydroxymethylacetylene) + NC(C=O)[N+](=O)[O-]; broken O-C in C#CCOC(=O)C(N)[N+](=O)[O-] 101.7, H-H in [H][H] (hydrogen) 104.1; formed O-H in C#CCO (hydroxymethylacetylene) 106.3, C-H in NC(C=O)[N+](=O)[O-] 91.1; ΔH 205.8 - 197.4 = 8.4 kcal/mol

FC(F)(F)CNCS + Br (hydrogen bromide) -> FC(F)(F)CBr + NCS; broken C-N in FC(F)(F)CNCS 84.9, Br-H in Br (hydrogen bromide) 87.2; formed C-Br in FC(F)(F)CBr 68.9, N-H in NCS 100.7; ΔH 172.1 - 169.6 = 2.5 kcal/mol